# Conformers of C=C[C@@H](C#N)OC/C=C/N (computed, isolated molecules, atoms numbered as in the SMILES, hydrogens last, machine-learned potential, ±0.1 kcal/mol)

conformer: shape | energy above the lowest (kcal/mol)
1: C1-C2-C3-C4 3°; C2-C3-O6-C7 175°; C3-O6-C7-C8 -61°; O6-C7-C8-C9 111°; C8-C9-N10-H19 -19° | 0.00
2: C1-C2-C3-C4 3°; C2-C3-O6-C7 177°; C3-O6-C7-C8 -59°; O6-C7-C8-C9 114°; C8-C9-N10-H19 153° | 0.09
3: C1-C2-C3-C4 -125°; C2-C3-O6-C7 178°; C3-O6-C7-C8 -60°; O6-C7-C8-C9 111°; C8-C9-N10-H19 -154° | 0.37
4: C1-C2-C3-C4 116°; C2-C3-O6-C7 180°; C3-O6-C7-C8 -60°; O6-C7-C8-C9 111°; C8-C9-N10-H19 -20° | 0.41
5: C1-C2-C3-C4 -125°; C2-C3-O6-C7 179°; C3-O6-C7-C8 -59°; O6-C7-C8-C9 115°; C8-C9-N10-H19 19° | 0.45